# Proton affinities (calculated, isolated molecules, 298.15 K, machine-learned potential, ±0.5 kcal/mol)

## CN(C)C(=O)COc1ccccc1

ion formed	atom	proton affinity (kcal/mol)
CN(C)C(=[OH+])COc1ccccc1	O	221.2

## CN(C)C(=O)C[Si](C)(C)C

ion formed	atom	proton affinity (kcal/mol)
CN(C)C(=[OH+])C[Si](C)(C)C	O	225.9

## CN(C)C(=O)Cc1ccc(C#N)cc1

ion formed	atom	proton affinity (kcal/mol)
CN(C)C(=[OH+])Cc1ccc(C#N)cc1	O	217.0
CN(C)C(=O)Cc1ccc(C#[NH+])cc1	N	199.3

## CN(C)C(=O)Cc1ccc(C(F)(F)F)cc1

ion formed	atom	proton affinity (kcal/mol)
CN(C)C(=[OH+])Cc1ccc(C(F)(F)F)cc1	O	219.2

## CN(C)C(=O)Cc1ccco1

ion formed	atom	proton affinity (kcal/mol)
CN(C)C(=[OH+])Cc1ccco1	O	223.0

## CN(C)C(=O)Cc1cccs1

ion formed	atom	proton affinity (kcal/mol)
CN(C)C(=[OH+])Cc1cccs1	O	223.3

## CN(C)CC(=O)N(C)CBr

ion formed	atom	proton affinity (kcal/mol)
CN(CBr)C(=O)C[NH+](C)C	N	231.2

## CN(C)CC(=O)N(C)CC(C)(C)C

ion formed	atom	proton affinity (kcal/mol)
CN(CC(C)(C)C)C(=O)C[NH+](C)C	N	237.7
CN(C)CC(=[OH+])N(C)CC(C)(C)C	O	232.4

## CN(C)CC(=O)N(C)CC(F)(F)F

ion formed	atom	proton affinity (kcal/mol)
CN(CC(F)(F)F)C(=O)C[NH+](C)C	N	231.4

## CN(C)CC(=O)N(C)CC(N)=O

ion formed	atom	proton affinity (kcal/mol)
CN(CC(N)=O)C(=O)C[NH+](C)C	N	238.0
CN(C)CC(=[OH+])N(C)CC(N)=O	O	230.0

## CN(C)CC(=O)N(C)CC1CC1

ion formed	atom	proton affinity (kcal/mol)
CN(CC1CC1)C(=O)C[NH+](C)C	N	237.6
CN(C)CC(=[OH+])N(C)CC1CC1	O	232.3

## CN(C)CC(=O)N(C)CC=O

ion formed	atom	proton affinity (kcal/mol)
CN(CC=O)C(=O)C[NH+](C)C	N	236.2
CN(C)CC(=[OH+])N(C)CC=O	O	228.1